Electron affinities of radicals, calculated (isolated molecules, 298.15 K, ±0.02 eV)

| radical | anion | electron affinity (eV) |
| --- | --- | --- |
| N#C[CH]OC(F)(F)F | N#C[CH-]OC(F)(F)F | 2.124 |
| CCCN=C[CH]C(N)=O | CCCN=C[CH-]C(N)=O | 2.180 |
| CCCN=CCC([NH])=O | CCCN=CCC([NH-])=O | 3.052 |
| [CH2]S(=O)(=O)COCF | [CH2-]S(=O)(=O)COCF | 2.568 |
| CS(=O)(=O)[CH]OCF | CS(=O)(=O)[CH-]OCF | 2.182 |
| CCCC(CN)C[O] | CCCC(CN)C[O-] | 2.083 |
| [C]#CC1CC1OC | [C-]#CC1CC1OC | 2.880 |
| [CH2]S(=O)C[SiH2]CN | [CH2-]S(=O)C[SiH2]CN | 1.965 |
| CS(=O)[CH][SiH2]CN | CS(=O)[CH-][SiH2]CN | 2.326 |
| CS(=O)C[SiH2]C[NH] | CS(=O)C[SiH2]C[NH-] | 1.268 |
| [NH]CC1(Br)CCC1 | [NH-]CC1(Br)CCC1 | 1.322 |
| [CH2]S(=O)C#CCF | [CH2-]S(=O)C#CCF | 2.235 |